# Heats of reaction, computed (gas phase, 298.15 K, from a machine-learned potential, ±0.7 kcal/mol)

reaction: reaction enthalpy (kcal/mol), Gibbs energy of reaction (kcal/mol)
c1ccc(-c2cccc(C3CC3)n2)cc1 + ClCl (chlorine) = ClC1CC1c1cccc(-c2ccccc2)n1 + Cl (hydrogen chloride): -28.5, -27.9
c1ccc(-c2cccc(C3CC3)n2)cc1 + O[N+](=O)[O-] (nitric acid) = O=[N+]([O-])c1ccc(-c2cccc(C3CC3)n2)cc1 + O (water): -31.0, -29.5
c1ccc(-c2cccc(C3CC3)n2)cc1 + [H][H] (hydrogen) = CCCc1cccc(-c2ccccc2)n1: -34.2, -26.4
c1ccc(-c2cccc(C3CC3)n2)cc1 + ClCl (chlorine) = Clc1ccccc1-c1cccc(C2CC2)n1 + Cl (hydrogen chloride): -27.2, -26.5
Brc1ccc(Br)nc1 + Cl (hydrogen chloride) = Clc1ccc(Br)cn1 + Br (hydrogen bromide): 0.6, 0.6
Brc1ccc(Br)nc1 + O[N+](=O)[O-] (nitric acid) = O=[N+]([O-])c1cc(Br)ncc1Br + O (water): -20.5, -19.2
Brc1ccc(Br)nc1 + ClCl (chlorine) = Clc1cc(Br)ncc1Br + Cl (hydrogen chloride): -26.9, -26.3
Brc1ccc(Br)nc1 + O[N+](=O)[O-] (nitric acid) = O=[N+]([O-])c1cc(Br)cnc1Br + O (water): -20.3, -19.0
Brc1ccc(C2CC2)nc1 + Cl (hydrogen chloride) = Clc1ccc(C2CC2)nc1 + Br (hydrogen bromide): 2.9, 2.9
Brc1ccc(C2CC2)nc1 + [H][H] (hydrogen) = CCCc1ccc(Br)cn1: -34.2, -26.5
Brc1ccc(C2CC2)nc1 + O[N+](=O)[O-] (nitric acid) = O=[N+]([O-])c1cc(C2CC2)ncc1Br + O (water): -22.4, -21.0
Brc1ccc(C2CC2)nc1 + ClCl (chlorine) = Clc1nc(C2CC2)ccc1Br + Cl (hydrogen chloride): -29.2, -28.4
Brc1ccc(Cc2ccccc2)nc1 + ClCl (chlorine) = ClC(c1ccccc1)c1ccc(Br)cn1 + Cl (hydrogen chloride): -27.5, -26.8
Brc1ccc(Cc2ccccc2)nc1 + ClCl (chlorine) = Clc1ccccc1Cc1ccc(Br)cn1 + Cl (hydrogen chloride): -30.1, -29.2
Brc1ccc(Cc2ccccc2)nc1 + Cl (hydrogen chloride) = Clc1ccc(Cc2ccccc2)nc1 + Br (hydrogen bromide): 1.2, 1.1
C#Cc1ccc(Br)cn1 + ClCl (chlorine) = C#Cc1ncc(Br)cc1Cl + Cl (hydrogen chloride): -27.0, -26.5
C#Cc1ccc(Br)cn1 + Cl (hydrogen chloride) = C#Cc1ccc(Cl)cn1 + Br (hydrogen bromide): 1.1, 1.1
C#Cc1ccc(Br)cn1 + [H][H] (hydrogen) = C=Cc1ccc(Br)cn1: -44.4, -35.4
C#Cc1ccc(Br)nc1 + ClCl (chlorine) = C#Cc1ccc(Br)nc1Cl + Cl (hydrogen chloride): -28.9, -28.3
C#Cc1ccc(Br)nc1 + [H][H] (hydrogen) = C=Cc1ccc(Br)nc1: -41.6, -32.9
C#Cc1ccc(Br)nc1 + O[N+](=O)[O-] (nitric acid) = C#Cc1ccc(Br)nc1[N+](=O)[O-] + O (water): -22.9, -21.9
C#Cc1ccc(Br)nc1 + ClCl (chlorine) = C#Cc1cnc(Br)c(Cl)c1 + Cl (hydrogen chloride): -26.1, -25.6
C#Cc1ccc(C#C)nc1 + O[N+](=O)[O-] (nitric acid) = C#Cc1cc([N+](=O)[O-])c(C#C)cn1 + O (water): -23.0, -21.6
C#Cc1ccc(C#C)nc1 + ClCl (chlorine) = C#Cc1cc(Cl)c(C#C)cn1 + Cl (hydrogen chloride): -28.0, -27.5
C#Cc1ccc(C#C)nc1 + ClCl (chlorine) = C#Cc1ccc(C#C)c(Cl)n1 + Cl (hydrogen chloride): -29.2, -28.7
C#Cc1ccc(C#N)cn1 + C (methane) = C#Cc1ccc(C)cn1 + C#N (hydrogen cyanide): 6.7, 5.7
C#Cc1ccc(C#N)cn1 + O[N+](=O)[O-] (nitric acid) = C#Cc1cc([N+](=O)[O-])c(C#N)cn1 + O (water): -21.1, -19.7
C#Cc1ccc(C#N)cn1 + [H][H] (hydrogen) = C=Cc1ccc(C#N)cn1: -45.0, -36.0
C#Cc1ccc(C(=O)O)cn1 + CN (methylamine) = C#Cc1ccc(C(=O)NC)cn1 + O (water): -6.3, -5.7
C#Cc1ccc(C(=O)O)cn1 + C (methane) = C#Cc1ccc(C)cn1 + O=CO (formic acid): 8.6, 6.0
C#Cc1ccc(C(=O)O)cn1 + ClCl (chlorine) = C#Cc1ccc(C(=O)O)c(Cl)n1 + Cl (hydrogen chloride): -24.8, -24.2
C#Cc1ccc(C(=O)OC)nc1 + [H][H] (hydrogen) = C=Cc1ccc(C(=O)OC)nc1: -41.6, -32.8
C#Cc1ccc(C(=O)OC)nc1 + ClCl (chlorine) = C#Cc1cnc(C(=O)OC)c(Cl)c1 + Cl (hydrogen chloride): -23.4, -23.0
C#Cc1ccc(C(=O)OC)nc1 + ClCl (chlorine) = C#Cc1ccc(C(=O)OCCl)nc1 + Cl (hydrogen chloride): -27.9, -27.0
C#Cc1ccc(C(=O)OC)nc1 + ClCl (chlorine) = C#Cc1ccc(C(=O)OC)nc1Cl + Cl (hydrogen chloride): -29.3, -28.6
C#Cc1ccc(C(C)=O)cn1 + CN (methylamine) = C#Cc1ccc(C(C)=NC)cn1 + O (water): -0.6, 0.6
C#Cc1ccc(C(C)=O)cn1 + O[N+](=O)[O-] (nitric acid) = C#Cc1ccc(C(C)=O)c([N+](=O)[O-])n1 + O (water): -22.9, -21.4
C#Cc1ccc(C(C)=O)cn1 + C (methane) = C#Cc1ccc(C=O)cn1 + CC (ethane): 9.3, 8.6
C#Cc1ccc(C(C)=O)cn1 + CO (methanol) = C#Cc1ccc(C(C)(O)OC)cn1: -7.4, 5.9
C#Cc1ccc(C(C)C)cn1 + O[N+](=O)[O-] (nitric acid) = C#Cc1cc([N+](=O)[O-])c(C(C)C)cn1 + O (water): -24.9, -23.5
C#Cc1ccc(C(C)C)cn1 + ClCl (chlorine) = C#Cc1ccc(C(C)(C)Cl)cn1 + Cl (hydrogen chloride): -30.5, -29.4
C#Cc1ccc(C(C)C)cn1 + O[N+](=O)[O-] (nitric acid) = C#Cc1ccc(C(C)C)c([N+](=O)[O-])n1 + O (water): -26.7, -25.4
C#Cc1ccc(C(C)C)cn1 + ClCl (chlorine) = C#Cc1cc(Cl)c(C(C)C)cn1 + Cl (hydrogen chloride): -28.8, -28.0